# Reaction thermochemistry, calculated (gas phase, 298.15 K, from a machine-learned potential, ±0.8 kcal/mol)

{"reaction": "CC(=O)ON1CCC(C(N)=O)CC1 + methane, C -> ethane, CC + NC(=O)C1CCN(OC=O)CC1", "type": "exchange of groups with methane", "delta_h_kcal_per_mol": 9.0}
{"reaction": "CC(=O)ON1CCC(C(N)=O)CC1 + chlorine, ClCl -> NC(=O)C1CCN(OC(=O)CCl)CC1 + hydrogen chloride, Cl", "type": "chlorination of a saturated carbon", "delta_h_kcal_per_mol": -22.9}
{"reaction": "CC(=O)ON1CCC(C(N)=O)CC1 + water, O -> CC(=O)ON1CCC(C(=O)O)CC1 + ammonia, N", "type": "hydrolysis of the C(=O)-N bond", "delta_h_kcal_per_mol": 0.4}
{"reaction": "CC(=O)ON1CCC(C(N)=O)CC1 + chlorine, ClCl -> CC(=O)ON1CCC(C(N)=O)C(Cl)C1 + hydrogen chloride, Cl", "type": "chlorination of a saturated carbon", "delta_h_kcal_per_mol": -30.8}